Conformers (calculated, isolated molecules, atoms numbered as in the SMILES, hydrogens last, from a machine-learned potential, ±0.004 eV):

CN(/C=C/c1ccc(N)cc1)Cc1cccs1

conformer	shape	relative energy (eV)
1	C1-N2-C3-C4 6°; C3-C4-C5-C6 159°; C7-C8-N9-H25 155°; C1-N2-C12-C13 61°; N2-C12-C13-C14 -111°	0.000
2	C1-N2-C3-C4 -5°; C3-C4-C5-C6 -156°; C7-C8-N9-H25 -27°; C1-N2-C12-C13 -61°; N2-C12-C13-C14 -60°	0.016
3	C1-N2-C3-C4 152°; C3-C4-C5-C6 -22°; C7-C8-N9-H25 29°; C1-N2-C12-C13 -69°; N2-C12-C13-C14 -26°	0.073
4	C1-N2-C3-C4 152°; C3-C4-C5-C6 -21°; C7-C8-N9-H25 29°; C1-N2-C12-C13 -64°; N2-C12-C13-C14 -43°	0.074

CN(/C=C/c1ccc([N+](=O)[O-])cc1)CBr

conformer	shape	relative energy (eV)
1	C1-N2-C3-C4 -6°; C3-C4-C5-C6 16°; C7-C8-N9-O10 178°; C1-N2-C14-Br15 -70°	0.000
2	C1-N2-C3-C4 -147°; C3-C4-C5-C6 -156°; C7-C8-N9-O10 1°; C1-N2-C14-Br15 73°	0.015

CN(/C=C/c1ccc([N+](=O)[O-])cc1)CCF

conformer	shape	relative energy (eV)
1	C1-N2-C3-C4 4°; C3-C4-C5-C6 -16°; C7-C8-N9-O10 1°; C1-N2-C14-C15 76°; N2-C14-C15-F16 -65°	0.000
2	C1-N2-C3-C4 -7°; C3-C4-C5-C6 -170°; C7-C8-N9-O10 -1°; C1-N2-C14-C15 -69°; N2-C14-C15-F16 -65°	0.021
3	C1-N2-C3-C4 163°; C3-C4-C5-C6 -15°; C7-C8-N9-O10 1°; C1-N2-C14-C15 -81°; N2-C14-C15-F16 68°	0.028
4	C1-N2-C3-C4 -5°; C3-C4-C5-C6 -176°; C7-C8-N9-O10 -2°; C1-N2-C14-C15 -74°; N2-C14-C15-F16 180°	0.051

CN(/C=C\c1ccc([N+](=O)[O-])cc1)CCF

conformer	shape	relative energy (eV)
1	C1-N2-C3-C4 -21°; C3-C4-C5-C6 -37°; C7-C8-N9-O10 -1°; C1-N2-C14-C15 91°; N2-C14-C15-F16 -62°	0.000
2	C1-N2-C3-C4 180°; C3-C4-C5-C6 146°; C7-C8-N9-O10 1°; C1-N2-C14-C15 93°; N2-C14-C15-F16 -61°	0.014
3	C1-N2-C3-C4 175°; C3-C4-C5-C6 -31°; C7-C8-N9-O10 -1°; C1-N2-C14-C15 83°; N2-C14-C15-F16 -64°	0.017
4	C1-N2-C3-C4 178°; C3-C4-C5-C6 -31°; C7-C8-N9-O10 -179°; C1-N2-C14-C15 -80°; N2-C14-C15-F16 72°	0.025
5	C1-N2-C3-C4 -57°; C3-C4-C5-C6 -22°; C7-C8-N9-O10 1°; C1-N2-C14-C15 154°; N2-C14-C15-F16 72°	0.053

CN(/C=C/c1ccccc1)CC1CC1

conformer	shape	relative energy (eV)
1	C1-N2-C3-C4 -5°; C3-C4-C5-C6 18°; C1-N2-C11-C12 -68°; N2-C11-C12-C13 158°	0.000
2	C1-N2-C3-C4 -6°; C3-C4-C5-C6 14°; C1-N2-C11-C12 -66°; N2-C11-C12-C13 159°	0.002
3	C1-N2-C3-C4 6°; C3-C4-C5-C6 -21°; C1-N2-C11-C12 67°; N2-C11-C12-C13 82°	0.007
4	C1-N2-C3-C4 5°; C3-C4-C5-C6 -19°; C1-N2-C11-C12 66°; N2-C11-C12-C13 152°	0.008

CN(/C=C/c1ccccc1)CS

conformer	shape	relative energy (eV)
1	C1-N2-C3-C4 5°; C3-C4-C5-C6 160°; C1-N2-C11-S12 65°; N2-C11-S12-H25 66°	0.000
2	C1-N2-C3-C4 154°; C3-C4-C5-C6 -18°; C1-N2-C11-S12 -69°; N2-C11-S12-H25 -63°	0.019
3	C1-N2-C3-C4 7°; C3-C4-C5-C6 -17°; C1-N2-C11-S12 69°; N2-C11-S12-H25 -78°	0.031
4	C1-N2-C3-C4 -9°; C3-C4-C5-C6 166°; C1-N2-C11-S12 -70°; N2-C11-S12-H25 158°	0.107